Calculated conformers of NC(N)C(=O)OCC(=O)O (gas phase, atoms numbered as in the SMILES, hydrogens last, machine-learned potential, ±0.4 kJ/mol)

| conformer | shape | relative energy (kJ/mol) |
| --- | --- | --- |
| 1 | H11-N1-C2-N3 -58°; N1-C2-N3-H14 -61°; N1-C2-C4-O5 128°; C2-C4-O6-C7 -173°; C4-O6-C7-C8 75° | 0.00 |
| 2 | H11-N1-C2-N3 67°; N1-C2-N3-H14 -76°; N1-C2-C4-O5 85°; C2-C4-O6-C7 173°; C4-O6-C7-C8 -72° | 1.82 |
| 3 | H11-N1-C2-N3 179°; N1-C2-N3-H14 176°; N1-C2-C4-O5 -13°; C2-C4-O6-C7 174°; C4-O6-C7-C8 -77° | 3.38 |
| 4 | H11-N1-C2-N3 -61°; N1-C2-N3-H14 -177°; N1-C2-C4-O5 8°; C2-C4-O6-C7 -177°; C4-O6-C7-C8 73° | 4.36 |
| 5 | H11-N1-C2-N3 180°; N1-C2-N3-H14 62°; N1-C2-C4-O5 -119°; C2-C4-O6-C7 -179°; C4-O6-C7-C8 73° | 5.53 |